# Isomers (computed, isolated molecules, 298.15 K, from a machine-learned potential, ±0.3 kcal/mol)

## C14H14O2

| isomer | relative enthalpy (kcal/mol) |
| --- | --- |
| C#CC/C=C\C(=O)OCCc1ccccc1 | 1.1 |
| C#CC/C=C/C(=O)OCCc1ccccc1 | 0.0 |

## C13H17O2P

| isomer | relative enthalpy (kcal/mol) |
| --- | --- |
| Cc1ccc(COC(=O)/C=C\P(C)C)cc1 | 1.4 |
| Cc1ccc(COC(=O)/C=C/P(C)C)cc1 | 0.0 |